**Effects of one substituent, calculated (gas phase, 298.15 K, ±2 kJ/mol)**

Bond dissociation enthalpy:

substituent: molecule, product, bond dissociation enthalpy (kJ/mol)
- ethynyl: C#Cc1ccc(S(C)(=O)=O)cc1, C#Cc1c[c]c(S(C)(=O)=O)cc1 + [H], 479.6
- mercapto: CS(=O)(=O)c1ccc(S)cc1, CS(=O)(=O)c1[c]cc(S)cc1 + [H], 478.9
- dimethylamino: CN(C)c1ccc(S(C)(=O)=O)cc1, CN(C)c1c[c]c(S(C)(=O)=O)cc1 + [H], 477.0
- methylthio: CSc1ccc(S(C)(=O)=O)cc1, CSc1c[c]c(S(C)(=O)=O)cc1 + [H], 478.1
- methyl: Cc1ccc(S(C)(=O)=O)cc1, Cc1c[c]c(S(C)(=O)=O)cc1 + [H], 478.2
- H: CS(=O)(=O)c1ccccc1 (methylsulfonylbenzene), CS(=O)(=O)c1[c]cccc1 + [H], 478.8
- acetyl: CC(=O)c1ccc(S(C)(=O)=O)cc1, CC(=O)c1c[c]c(S(C)(=O)=O)cc1 + [H], 478.1
- fluoro: CS(=O)(=O)c1ccc(F)cc1, CS(=O)(=O)c1[c]cc(F)cc1 + [H], 480.4

Loss of water:

substituent: molecule, product, reaction enthalpy (kJ/mol)
- bromo: CC(C)(C)CC(O)Br, CC(C)(C)C=CBr + O, 52.8
- methylsulfonyl: CC(C)(C)CC(O)S(C)(=O)=O, CC(C)(C)C=CS(C)(=O)=O + O, 46.2
- 4-methylphenyl: Cc1ccc(C(O)CC(C)(C)C)cc1, Cc1ccc(C=CC(C)(C)C)cc1 + O, 25.5
- methoxy: COC(O)CC(C)(C)C, COC=CC(C)(C)C + O, 58.6
- cyano: CC(C)(C)CC(O)C#N, CC(C)(C)C=CC#N + O, 14.8
- trimethylsilyl: CC(C)(C)CC(O)[Si](C)(C)C, CC(C)(C)C=C[Si](C)(C)C + O, 11.8
- H: CC(C)(C)CCO, C=CC(C)(C)C + O, 30.3
- carboxy: CC(C)(C)CC(O)C(=O)O, CC(C)(C)C=CC(=O)O + O, 28.8

Proton affinity:

substituent: molecule, product, proton affinity (kJ/mol)
- 4-pyridyl: O=C(CC(=O)c1ccncc1)c1ccccc1, O=C(CC(=[OH+])c1ccccc1)c1ccncc1, 890.4
- 2-oxopropyl: CC(=O)CC(=O)CC(=O)c1ccccc1, CC(=O)CC(=O)CC(=[OH+])c1ccccc1, 904.8
- hydroxy: O=C(O)CC(=O)c1ccccc1, O=C(O)CC(=[OH+])c1ccccc1, 887.5
- dihydroxyboryl: O=C(CC(=O)c1ccccc1)B(O)O, O=C(CC(=[OH+])c1ccccc1)B(O)O, 895.2
- methoxy: COC(=O)CC(=O)c1ccccc1, COC(=O)CC(=[OH+])c1ccccc1, 904.0
- mercapto: O=C(S)CC(=O)c1ccccc1, O=C(S)CC(=[OH+])c1ccccc1, 883.1
- H: O=CCC(=O)c1ccccc1, O=CCC(=[OH+])c1ccccc1, 879.1
- phenyl: O=C(CC(=O)c1ccccc1)c1ccccc1, O=C(CC(=[OH+])c1ccccc1)c1ccccc1, 915.2